**Calculated enthalpies of isomers of C9H14N2O (gas phase, 298.15 K, ±0.01 eV)**

isomer,enthalpy above the lowest of these (eV)
C#CC/C=C/N(C)CNC(C)=O,0.000
C#CC/C=C\N(C)CNC(C)=O,0.147